## Reaction enthalpies from bond strengths (computed, gas phase, 298.15 K, bond dissociation enthalpies in kcal/mol, ±0.6 kcal/mol)

COc1ccc(CNC(=O)CCC(=O)O)cc1 + Cl -> COc1ccc(CNC(=O)C(Cl)CC(=O)O)cc1 + [H][H]: ΔH 18.6 kcal/mol
  broken: C-H in COc1ccc(CNC(=O)CCC(=O)O)cc1 95.2, Cl-H in Cl 103.0
  formed: C-Cl in COc1ccc(CNC(=O)C(Cl)CC(=O)O)cc1 75.5, H-H in [H][H] 104.1

Fc1cccnc1-c1ccccc1 + ClCl -> Clc1ccccc1 + Fc1cccnc1Cl: ΔH -17.1 kcal/mol
  broken: C-C in Fc1cccnc1-c1ccccc1 113.6, Cl-Cl in ClCl 57.8
  formed: C-Cl in Clc1ccccc1 96.9, C-Cl in Fc1cccnc1Cl 91.6